Car of single atoms of C and O, C13O13, calculated:

Start (Å):
O -4.69 -0.07 -0.05
C -3.37 -0.03 -0.03
O -1.90 -0.06 -0.04
C -0.58 0.07 -0.09
O 0.86 -0.00 0.09
C 2.29 0.05 0.01
O 3.73 0.01 0.05
C 4.86 0.23 0.03
O 4.81 1.61 -0.07
C 3.68 1.94 -0.06
O 2.31 2.15 0.02
C 1.64 3.37 0.12
O 0.56 3.87 -0.06
C -0.85 3.82 -0.11
O -2.06 3.59 -0.01
C -2.61 2.22 -0.01
O -4.01 1.95 -0.03
C -4.85 1.33 -0.00
O -1.58 -1.46 -0.15
C -4.11 -1.43 0.00
O -3.56 -2.65 -0.11
C -2.11 -2.57 -0.15
O 4.28 -1.48 0.02
C 1.57 -1.56 0.04
O 2.19 -2.65 0.06
C 3.58 -2.75 0.03

Relaxed: C3O2, 2 CO2 (carbon dioxide), C2O and 6 CO (carbon monoxide)
Energy released: 65.6 eV, ±2%

Relaxed positions (Å):
O -5.89 1.63 -0.20
C -5.44 -2.60 0.08
O -3.22 -0.08 0.03
C -2.06 -0.03 0.06
O -0.90 0.01 0.09
C 2.39 -0.10 -0.17
O 5.33 -1.68 0.23
C 6.36 -1.22 0.20
O 5.06 1.79 -0.12
C 4.11 2.45 -0.19
O 3.18 3.14 -0.27
C 2.48 6.16 0.58
O 1.37 5.92 0.65
C -1.46 7.87 -0.77
O -1.57 6.75 -0.72
C -2.65 3.15 0.04
O -3.25 4.11 0.11
C -6.88 1.17 0.09
O -1.93 -3.04 0.28
C -4.55 -3.43 -0.32
O -3.71 -4.43 -0.23
C -2.40 -4.09 0.14
O 6.69 -4.74 -0.02
C 1.80 -1.32 -0.06
O 1.31 -2.36 0.02
C 5.88 -5.53 -0.04

Heated to 2200 K, 1.5 ps at each temperature: 2 C2O, 2 CO2 and 7 CO

* * *

House of single atoms of C, C16:

Start (Å):
C (-2.44, 0.01, -0.07); C (-1.18, -0.04, 0.05); C (-0.11, -0.01, -0.06); C (0.83, 0.03, -0.06); C (1.94, 0.12, -0.07); C (2.32, 0.80, -0.08); C (2.31, 1.95, -0.02); C (2.28, 2.85, 0.03); C (1.54, 3.74, -0.07); C (0.89, 4.52, 0.06); C (0.18, 5.35, -0.01); C (-0.71, 4.74, 0.02); C (-1.38, 3.96, -0.05); C (-2.13, 3.27, 0.07); C (-2.30, 2.22, 0.06); C (-2.26, 1.07, -0.02)

Relaxed: C16
Energy released: 82.5 eV, ±2%

Relaxed positions (Å):
C -2.50 -0.02 -0.02
C -1.54 -0.78 -0.02
C -0.23 -1.14 -0.03
C 0.99 -1.00 -0.03
C 2.17 -0.33 -0.02
C 2.92 0.64 -0.02
C 3.29 1.94 -0.01
C 3.14 3.16 -0.01
C 2.48 4.34 -0.00
C 1.51 5.10 -0.00
C 0.20 5.47 -0.00
C -1.01 5.32 -0.00
C -2.19 4.65 -0.01
C -2.95 3.69 -0.01
C -3.32 2.38 -0.01
C -3.17 1.17 -0.02

* * *

Star of single atoms of Al, Al20:

Start (Å):
Al -0.68 4.99 -0.11
Al -1.28 3.17 -0.02
Al -1.97 1.29 -0.02
Al -2.50 -0.67 0.03
Al -3.23 -2.61 -0.09
Al -3.79 -4.50 0.04
Al -1.87 -4.05 0.01
Al -0.18 -2.86 -0.01
Al 1.31 -1.63 -0.08
Al 3.06 -0.48 0.04
Al 4.68 0.73 0.08
Al 6.34 1.94 0.06
Al 3.05 2.14 -0.07
Al 1.03 2.22 -0.05
Al -3.06 2.17 -0.08
Al -5.05 2.29 -0.01
Al -4.73 0.75 -0.03
Al 1.77 -4.06 0.02
Al 3.43 -5.27 -0.07
Al 3.20 -2.67 -0.03

Relaxed: Al20
Energy released: 1419 kcal/mol, ±2%

* * *

Star of single atoms of Li, Li20:

Start (Å):
Li -0.54 4.91 0.01
Li -1.14 2.99 0.04
Li -1.77 1.20 0.11
Li -2.33 -0.63 -0.00
Li -3.07 -2.47 0.00
Li -3.70 -4.30 -0.18
Li -1.84 -3.90 0.04
Li -0.09 -2.68 0.04
Li 1.41 -1.57 0.03
Li 2.93 -0.34 -0.12
Li 4.41 0.75 0.10
Li 6.12 1.83 0.13
Li 2.76 2.00 -0.01
Li 0.96 2.10 -0.06
Li -3.01 2.06 0.00
Li -4.90 2.14 -0.10
Li -4.54 0.68 0.02
Li 1.72 -3.90 -0.09
Li 3.29 -4.89 0.04
Li 3.10 -2.46 0.04

Relaxed: Li20
Energy released: 26.9 eV, ±2%

Heated to 2200 K, 1.5 ps at each temperature: Li12, Li2 and 6 Li